Bond dissociation enthalpies (calculated, gas phase, 298.15 K, some bonds left out, from a machine-learned potential, ±0.02 eV):

**N#Cc1ccnc(S)n1**

bond: radicals formed | bond dissociation enthalpy (eV)
C-S: N#Cc1ccn[c]n1 + sulfanyl radical, [SH] | 3.815
S-H: N#Cc1ccnc([S])n1 + hydrogen atom, [H] | 3.904
C-H: N#Cc1c[c]nc(S)n1 + hydrogen atom, [H] | 4.673
C-H: N#Cc1[c]cnc(S)n1 + hydrogen atom, [H] | 5.062
C-C: [C]#N + Sc1n[c]ccn1 | 5.350

**C=CCOC(=O)COP(=O)(OC)OC**

C-O: allyl radical, [CH2]C=C + COP(=O)(OC)OCC([O])=O | 3.348
C-H: C=C[CH]OC(=O)COP(=O)(OC)OC + hydrogen atom, [H] | 3.663
C-O: [CH2]C(=O)OCC=C + COP([O])(=O)OC | 3.739
C-C: C=CCO[C]=O + [CH2]OP(=O)(OC)OC | 3.982
C-O: C=CCOC(=O)COP([O])(=O)OC + methyl radical, [CH3] | 4.011
C-H: C=CCOC(=O)[CH]OP(=O)(OC)OC + hydrogen atom, [H] | 4.045
C-H: [CH2]OP(=O)(OC)OCC(=O)OCC=C + hydrogen atom, [H] | 4.338
C-C: vinyl radical, [CH]=C + [CH2]OC(=O)COP(=O)(OC)OC | 4.341
C-O: C=CC[O] + COP(=O)(OC)OC[C]=O | 4.369
C-H: C=[C]COC(=O)COP(=O)(OC)OC + hydrogen atom, [H] | 4.790
C-H: [CH]=CCOC(=O)COP(=O)(OC)OC + hydrogen atom, [H] | 4.829
O-P: C=CCOC(=O)CO[P](=O)OC + methoxy radical, C[O] | 4.926
O-P: C=CCOC(=O)C[O] + CO[P](=O)OC | 4.981

**CC(=O)NC1CCNC(N=Cc2nnc[nH]2)C1**

C-N: CC(=O)NC1C[CH]NCC1 + [N]=Cc1nnc[nH]1 | 3.285
C-C: methyl radical, [CH3] + O=[C]NC1CCNC(N=Cc2nnc[nH]2)C1 | 3.830
C-H: CC(=O)NC1C[CH]NC(N=Cc2nnc[nH]2)C1 + hydrogen atom, [H] | 4.028
C-H: CC(=O)N[C]1CCNC(N=Cc2nnc[nH]2)C1 + hydrogen atom, [H] | 4.152
C-N: CC([NH])=O + [CH]1CCNC(N=Cc2nnc[nH]2)C1 | 4.205
N-H: CC(=O)NC1CC[N]C(N=Cc2nnc[nH]2)C1 + hydrogen atom, [H] | 4.215
C-N: acetyl radical, C[C]=O + [NH]C1CCNC(N=Cc2nnc[nH]2)C1 | 4.235
C-H: [CH2]C(=O)NC1CCNC(N=Cc2nnc[nH]2)C1 + hydrogen atom, [H] | 4.268
C-H: CC(=O)NC1CCNC(N=[C]c2nnc[nH]2)C1 + hydrogen atom, [H] | 4.370
C-H: CC(=O)NC1[CH]CNC(N=Cc2nnc[nH]2)C1 + hydrogen atom, [H] | 4.378
C-H: CC(=O)NC1[CH]C(N=Cc2nnc[nH]2)NCC1 + hydrogen atom, [H] | 4.385
N-H: CC(=O)NC1CCNC(N=CC2=NN=C[N]2)C1 + hydrogen atom, [H] | 4.573
N-H: CC(=O)[N]C1CCNC(N=Cc2nnc[nH]2)C1 + hydrogen atom, [H] | 4.668
C-C: [CH]=NC1CC(NC(C)=O)CCN1 + [c]1nnc[nH]1 | 5.075
C-H: CC(=O)NC1CCNC(N=Cc2nn[c][nH]2)C1 + hydrogen atom, [H] | 5.160

**Clc1ccc2nc[nH]c2c1**

C-Cl: chlorine atom, [Cl] + [c]1ccc2nc[nH]c2c1 | 4.205
N-H: Clc1ccc2c(c1)[N]C=N2 + hydrogen atom, [H] | 4.399
C-H: Clc1[c]cc2nc[nH]c2c1 + hydrogen atom, [H] | 4.976
C-H: Clc1c[c]c2nc[nH]c2c1 + hydrogen atom, [H] | 4.978
C-H: Clc1[c]c2[nH]cnc2cc1 + hydrogen atom, [H] | 4.993
C-H: Clc1ccc2n[c][nH]c2c1 + hydrogen atom, [H] | 5.030

**CC(=O)OC(CCl)c1ccc([N+](=O)[O-])cc1**

C-N: CC(=O)OC(CCl)c1cc[c]cc1 + O=[N+][O-] | 3.178
C-C: CC(=O)O[CH]c1ccc([N+](=O)[O-])cc1 + [CH2]Cl | 3.191
C-O: CC([O])=O + O=[N+]([O-])c1ccc([CH]CCl)cc1 | 3.301
C-Cl: [CH2]C(OC(C)=O)c1ccc([N+](=O)[O-])cc1 + chlorine atom, [Cl] | 3.674
C-H: CC(=O)O[C](CCl)c1ccc([N+](=O)[O-])cc1 + hydrogen atom, [H] | 3.796
C-C: methyl radical, [CH3] + O=[C]OC(CCl)c1ccc([N+](=O)[O-])cc1 | 4.144
C-H: CC(=O)OC([CH]Cl)c1ccc([N+](=O)[O-])cc1 + hydrogen atom, [H] | 4.265
C-H: [CH2]C(=O)OC(CCl)c1ccc([N+](=O)[O-])cc1 + hydrogen atom, [H] | 4.278
C-C: CC(=O)O[CH]CCl + O=[N+]([O-])c1cc[c]cc1 | 4.335
C-O: acetyl radical, C[C]=O + [O]C(CCl)c1ccc([N+](=O)[O-])cc1 | 4.415
C-H: CC(=O)OC(CCl)c1[c]cc([N+](=O)[O-])cc1 + hydrogen atom, [H] | 4.927
C-H: CC(=O)OC(CCl)c1c[c]c([N+](=O)[O-])cc1 + hydrogen atom, [H] | 5.022

**O=C(Nc1ccnnc1)Nc1cccc2ccccc12**

C-N: O=[C]Nc1ccnnc1 + [NH]c1cccc2ccccc12 | 3.449
C-N: O=[C]Nc1cccc2ccccc12 + [NH]c1ccnnc1 | 3.774
N-H: O=C([N]c1cccc2ccccc12)Nc1ccnnc1 + hydrogen atom, [H] | 3.811
N-H: O=C([N]c1ccnnc1)Nc1cccc2ccccc12 + hydrogen atom, [H] | 4.212
C-N: [NH]C(=O)Nc1cccc2ccccc12 + [c]1ccnnc1 | 4.597
C-N: [NH]C(=O)Nc1ccnnc1 + [c]1cccc2ccccc12 | 4.629
C-H: O=C(Nc1[c]nncc1)Nc1cccc2ccccc12 + hydrogen atom, [H] | 4.648
C-H: O=C(Nc1c[c]nnc1)Nc1cccc2ccccc12 + hydrogen atom, [H] | 4.721
C-H: O=C(Nc1ccnnc1)Nc1cccc2ccc[c]c12 + hydrogen atom, [H] | 4.871
C-H: O=C(Nc1ccnnc1)Nc1cccc2cc[c]cc12 + hydrogen atom, [H] | 4.907
C-H: O=C(Nc1ccnnc1)Nc1cccc2c[c]ccc12 + hydrogen atom, [H] | 4.908
C-H: O=C(Nc1ccnnc1)Nc1[c]ccc2ccccc12 + hydrogen atom, [H] | 4.909
C-H: O=C(Nc1[c]cnnc1)Nc1cccc2ccccc12 + hydrogen atom, [H] | 4.910
C-H: O=C(Nc1ccnnc1)Nc1c[c]cc2ccccc12 + hydrogen atom, [H] | 4.911
C-H: O=C(Nc1ccnnc1)Nc1cccc2[c]cccc12 + hydrogen atom, [H] | 4.919
C-H: O=C(Nc1ccnnc1)Nc1cc[c]c2ccccc12 + hydrogen atom, [H] | 4.928

**CC(CO)N=[N+]=[N-]**

C-N: C[CH]CO + [N]=[N+]=[N-] | 3.232
C-C: C[CH]N=[N+]=[N-] + [CH2]O | 3.441
C-C: methyl radical, [CH3] + [N-]=[N+]=N[CH]CO | 3.638
C-H: C[C](CO)N=[N+]=[N-] + hydrogen atom, [H] | 3.953
C-H: CC([CH]O)N=[N+]=[N-] + hydrogen atom, [H] | 4.150
C-O: [CH2]C(C)N=[N+]=[N-] + hydroxyl radical, [OH] | 4.185
C-H: [CH2]C(CO)N=[N+]=[N-] + hydrogen atom, [H] | 4.446
O-H: CC(C[O])N=[N+]=[N-] + hydrogen atom, [H] | 4.638

**CC(=O)CC=NC(C)=O**

C-C: acetyl radical, C[C]=O + [CH2]C=NC(C)=O | 3.091
C-C: CC(=O)CC=N[C]=O + methyl radical, [CH3] | 3.188
C-N: CC(=O)CC=[N] + acetyl radical, C[C]=O | 3.315
C-C: methyl radical, [CH3] + CC(=O)N=CC[C]=O | 3.705
C-C: [CH2]C(C)=O + [CH]=NC(C)=O | 3.706
C-H: CC(=O)[CH]C=NC(C)=O + hydrogen atom, [H] | 3.721
C-H: [CH2]C(=O)CC=NC(C)=O + hydrogen atom, [H] | 4.183
C-H: [CH2]C(=O)N=CCC(C)=O + hydrogen atom, [H] | 4.208
C-H: CC(=O)C[C]=NC(C)=O + hydrogen atom, [H] | 4.241